Tautomeric equilibria, calculated (gas phase, 298.15 K, machine-learned potential, ±1.5 kJ/mol)

tautomer A	tautomer B	ΔH (A to B) (kJ/mol)	ΔG (A to B) (kJ/mol)
CC1OC=CC1=O	Cc1occc1O	22	17
C=C(O)SCC(C)=O	CC(=O)CSC(C)=O	-75	-80
C=C(O)CSC(=C)O	CC(=O)CSC(C)=O	-126	-132
C=C(O)CSC(C)=O	CC(=O)CSC(C)=O	-38	-43
CC(=O)SC=C(C)O	CC(=O)CSC(C)=O	-31	-31
OC1=CC(Cl)CN1F	O=C1CC(Cl)CN1F	-59	-59
C=CC1=COC(=C)N1	C=Cc1coc(C)n1	-104	-105
NC(O)=C1CCC1Br	NC(=O)C1CCC1Br	-94	-93
N=C(O)C1CCC1Br	NC(=O)C1CCC1Br	-53	-54
C=C(O)CSC[N+](=O)[O-]	CC(=O)CSC[N+](=O)[O-]	-45	-46
CC(O)=CSC=[N+]([O-])O	CC(=O)CSC[N+](=O)[O-]	-73	-72
CC(=O)CSC=[N+]([O-])O	CC(=O)CSC[N+](=O)[O-]	-46	-46
C=C(O)CSC=[N+]([O-])O	CC(=O)CSC[N+](=O)[O-]	-86	-89
C#CCCC(O)=NO	C#CCCC(=O)NO	-9	-8
C#CCC=C(O)NO	C#CCCC(=O)NO	-98	-97
C#CCCC(O)N=O	C#CCCC(=O)NO	-106	-104
NC(O)=CON=O	NC(=O)CON=O	-102	-102
N=C(O)CON=O	NC(=O)CON=O	-50	-52
Sc1nnc[nH]1	Sc1ncn[nH]1	-25	-25
S=c1[nH]cn[nH]1	Sc1ncn[nH]1	14	10
Sc1nc[nH]n1	Sc1ncn[nH]1	1	0
S=c1nc[nH][nH]1	Sc1ncn[nH]1	-70	-73
O=NC(Br)CS	ON=C(Br)CS	-71	-71
C=C(O)C=C(O)CC	CCC(O)=CC(C)=O	-78	-80
C=C(O)CC(=O)CC	CCC(O)=CC(C)=O	-54	-56
CC=C(O)CC(C)=O	CCC(O)=CC(C)=O	-49	-48
CCC(=O)C=C(C)O	CCC(O)=CC(C)=O	2	1
O=C1CCNN1	OC1=NNCC1	20	20
OC1=CCNN1	OC1=NNCC1	-71	-70